Bond dissociation enthalpy by substituent, computed (isolated molecules, 298.15 K, machine-learned potential, ±0.6 kcal/mol)

substituent: molecule, product, bond dissociation enthalpy (kcal/mol)
formyl: C=CC(C=O)OC(=O)CC#CC, C=C[C](C=O)OC(=O)CC#CC + [H], 78.4
H: C=CCOC(=O)CC#CC, C=C[CH]OC(=O)CC#CC + [H], 83.3
hydroxymethyl: C=CC(CO)OC(=O)CC#CC, C=C[C](CO)OC(=O)CC#CC + [H], 84.3
acetamido: C=CC(NC(C)=O)OC(=O)CC#CC, C=C[C](NC(C)=O)OC(=O)CC#CC + [H], 85.8
bromo: C=CC(Br)OC(=O)CC#CC, C=C[C](Br)OC(=O)CC#CC + [H], 88.3

H: CC(=O)Cc1ccc(C(F)(F)F)cc1, C[C]=O + [CH2]c1ccc(C(F)(F)F)cc1, 70.9
isopropyl: CC(C)CC(=O)Cc1ccc(C(F)(F)F)cc1, CC(C)C[C]=O + [CH2]c1ccc(C(F)(F)F)cc1, 71.6
cyanomethyl: N#CCCC(=O)Cc1ccc(C(F)(F)F)cc1, N#CCC[C]=O + [CH2]c1ccc(C(F)(F)F)cc1, 72.4
2-hydroxyethyl: O=C(CCCO)Cc1ccc(C(F)(F)F)cc1, O=[C]CCCO + [CH2]c1ccc(C(F)(F)F)cc1, 72.5
hydroxy: O=C(CO)Cc1ccc(C(F)(F)F)cc1, O=[C]CO + [CH2]c1ccc(C(F)(F)F)cc1, 73.6